Reaction enthalpies from bond strengths, calculated (isolated molecules, 298.15 K, bond dissociation enthalpies in kcal/mol, machine-learned potential, ±0.7 kcal/mol)

CC(=O)NCNS(=O)(=O)c1cccc([N+](=O)[O-])c1 + F (hydrogen fluoride) → CC(=O)NF + CNS(=O)(=O)c1cccc([N+](=O)[O-])c1
Broken: N-C in CC(=O)NCNS(=O)(=O)c1cccc([N+](=O)[O-])c1 95.7, F-H in F (hydrogen fluoride) 136.3
Formed: N-F in CC(=O)NF 71.9, C-H in CNS(=O)(=O)c1cccc([N+](=O)[O-])c1 95.3
ΔH = 232.0 - 167.2 = 64.8 kcal/mol